Geometry and vibrations, calculated (isolated molecules, Å, at the energy minimum)

O=C(NC1CCCCCC1)[C@H]1CCCOC1, C13H23NO2

Frequencies (harmonic, cm-1): 28, 41, 61, 80, 101, 157, 166, 192, 220, 258, 298, 306, 317, 366, 371, 390, 415, 446, 455, 507, 515, 532, 590, 632, 727, 748, 783, 811, 838, 843, 855, 867, 887, 896, 906, 908, 943, 974, 989, 1024, 1041, 1044, 1054, 1060, 1077, 1092, 1110, 1136, 1146, 1154, 1173, 1211, 1219, 1221, 1230, 1241, 1267, 1282, 1293, 1312, 1318, 1321, 1338, 1348, 1357, 1360, 1374, 1378, 1390, 1393, 1396, 1397, 1402, 1408, 1420, 1426, 1483, 1486, 1488, 1492, 1496, 1496, 1501, 1503, 1512, 1514, 1570, 1722, 2988, 2996, 3012, 3012, 3015, 3022, 3024, 3030, 3031, 3041, 3053, 3061, 3066, 3070, 3070, 3075, 3081, 3087, 3090, 3104, 3106, 3111, 3568
Zero-point energy: 932 kJ/mol
Entropy at 298.15 K (vibrations below 60 cm^-1 counted as 60): 514.6 J/(mol K)
Rotational constants (GHz): 1.061, 0.279, 0.261

39
O=C(NC1CCCCCC1)[C@H]1CCCOC1
O 2.089 -0.411 -1.220
C 1.757 -0.375 -0.043
N 0.480 -0.562 0.362
C -0.595 -0.748 -0.600
C -1.745 -1.444 0.125
C -3.090 -1.436 -0.603
C -3.027 -1.620 -2.121
C -2.830 -0.305 -2.875
C -1.461 0.349 -2.725
C -0.978 0.566 -1.292
C 2.794 -0.101 1.040
C 3.174 1.385 1.025
C 2.060 2.223 1.646
C 1.697 1.677 3.016
O 1.323 0.305 2.952
C 2.385 -0.498 2.453
H 0.257 -0.351 1.323
H -0.194 -1.409 -1.370
H -1.438 -2.473 0.326
H -1.880 -0.968 1.101
H -3.610 -0.497 -0.400
H -3.707 -2.221 -0.164
H -2.242 -2.333 -2.389
H -3.967 -2.061 -2.457
H -3.600 0.395 -2.533
H -3.016 -0.470 -3.938
H -0.709 -0.257 -3.237
H -1.482 1.312 -3.240
H -0.083 1.187 -1.330
H -1.725 1.104 -0.700
H 3.665 -0.692 0.751
H 4.090 1.515 1.609
H 3.386 1.698 0.004
H 1.174 2.203 1.007
H 2.370 3.264 1.742
H 2.548 1.781 3.700
H 0.845 2.199 3.445
H 2.032 -1.527 2.494
H 3.253 -0.402 3.116

CC(C)[C@](O)(c1ccccc1)c1ncn[nH]1, C12H15N3O

Frequencies (harmonic, cm-1): 46, 49, 74, 90, 108, 149, 215, 238, 244, 268, 301, 305, 334, 343, 352, 394, 411, 431, 503, 538, 604, 626, 629, 689, 705, 713, 755, 775, 867, 884, 902, 904, 937, 944, 975, 978, 984, 998, 1009, 1018, 1041, 1053, 1071, 1103, 1122, 1152, 1173, 1181, 1199, 1205, 1214, 1220, 1282, 1309, 1313, 1346, 1349, 1359, 1386, 1408, 1422, 1430, 1483, 1493, 1500, 1507, 1517, 1521, 1532, 1575, 1632, 1652, 3018, 3039, 3067, 3096, 3112, 3126, 3129, 3180, 3186, 3195, 3207, 3224, 3272, 3677, 3820
Zero-point energy: 678 kJ/mol
Entropy at 298.15 K (vibrations below 60 cm^-1 counted as 60): 499.7 J/(mol K)
Rotational constants (GHz): 0.769, 0.458, 0.365

31
CC(C)[C@](O)(c1ccccc1)c1ncn[nH]1
C -2.040 -2.066 0.179
C -1.482 -0.696 -0.199
C -2.473 0.403 0.161
C -0.101 -0.451 0.446
O -0.156 -0.563 1.867
C 0.414 0.944 0.122
C 0.489 1.926 1.105
C 0.922 3.208 0.780
C 1.279 3.519 -0.526
C 1.206 2.537 -1.510
C 0.779 1.255 -1.188
C 0.891 -1.471 -0.056
N 0.995 -1.974 -1.273
C 2.076 -2.796 -1.164
N 2.635 -2.834 0.031
N 1.855 -1.976 0.726
H -1.327 -2.867 -0.013
H -2.937 -2.271 -0.403
H -2.342 -2.101 1.230
H -1.305 -0.690 -1.276
H -3.448 0.177 -0.270
H -2.152 1.374 -0.211
H -2.591 0.477 1.243
H -0.701 -1.328 2.073
H 0.208 1.686 2.119
H 0.978 3.964 1.551
H 1.615 4.515 -0.777
H 1.488 2.767 -2.527
H 0.741 0.489 -1.951
H 2.454 -3.382 -1.982
H 2.029 -1.772 1.693